## Enthalpies of isomers of C4H9BO6S, computed (gas phase, 298.15 K, ±0.5 kcal/mol)

| isomer | ΔH relative to the lowest isomer listed (kcal/mol) |
| --- | --- |
| C[S@@](=O)COC(=O)OCB(O)O | 29.5 |
| CS(=O)(=O)[C@@H](CB(O)O)C(=O)O | 1.9 |
| CS(=O)(=O)C[C@@H](B(O)O)C(=O)O | 0.0 |